Heats of reaction (calculated, isolated molecules, 298.15 K, machine-learned potential, ±3 kJ/mol)

reaction                                                                                type                                             ΔH (kJ/mol)  Gibbs energy of reaction (kJ/mol)  log10 K
c1nc2c(s1)NCC2 + O[N+](=O)[O-] (nitric acid) -> O=[N+]([O-])c1nc2c(s1)NCC2 + O (water)  nitration of the aromatic ring with nitric acid  -110.7       -105.4                             18.5